Proton affinity by substituent (computed, isolated molecules, 298.15 K, from a machine-learned potential, ±0.02 eV)

substituent	molecule	product	proton affinity (eV)
nitro	COC(=O)C(N)C(=O)NC[N+](=O)[O-]	COC(=O)C(N)C(=[OH+])NC[N+](=O)[O-]	9.123
fluoro	COC(=O)C(N)C(=O)NCF	COC(=O)C(N)C(=[OH+])NCF	9.305
hydroxy	COC(=O)C(N)C(=O)NCO	COC(=O)C(N)C(=[OH+])NCO	9.412
4-fluorophenyl	COC(=O)C(N)C(=O)NCc1ccc(F)cc1	COC(=O)C(N)C(=[OH+])NCc1ccc(F)cc1	9.649
amino	COC(=O)C(N)C(=O)NCN	COC(=O)C(N)C(=[OH+])NCN	9.649
acetamido	COC(=O)C(N)C(=O)NCNC(C)=O	COC(=O)C(N)C(=[OH+])NCNC(C)=O	9.665
acetyl	COC(=O)C(N)C(=O)NCC(C)=O	COC(=O)C(N)C(=[OH+])NCC(C)=O	9.671
methyl	CCNC(=O)C(N)C(=O)OC	CCNC(=[OH+])C(N)C(=O)OC	9.705
dimethylamino	COC(=O)C(N)C(=O)NCN(C)C	COC(=O)C(N)C(=[OH+])NCN(C)C	9.707
cyclopropyl	COC(=O)C(N)C(=O)NCC1CC1	COC(=O)C(N)C(=[OH+])NCC1CC1	9.767
tert-butyl	COC(=O)C(N)C(=O)NCC(C)(C)C	COC(=O)C(N)C(=[OH+])NCC(C)(C)C	9.777
benzyl	COC(=O)C(N)C(=O)NCCc1ccccc1	COC(=O)C(N)C(=[OH+])NCCc1ccccc1	9.817